## Conformers of CC(C)(C)/C=N/OC(=O)Cc1ccc(N)cc1, computed (isolated molecules, atoms numbered as in the SMILES, hydrogens last, machine-learned potential, ±0.4 kJ/mol)

| conformer | shape | ΔE (kJ/mol) |
| --- | --- | --- |
| 1 | C1-C2-C5-N6 123°; C5-N6-O7-C8 -166°; N6-O7-C8-O9 -178°; O7-C8-C10-C11 70°; C8-C10-C11-C12 45° | 0.00 |
| 2 | C1-C2-C5-N6 -2°; C5-N6-O7-C8 -174°; N6-O7-C8-O9 -179°; O7-C8-C10-C11 74°; C8-C10-C11-C12 -130° | 0.69 |
| 3 | C1-C2-C5-N6 128°; C5-N6-O7-C8 -162°; N6-O7-C8-O9 -177°; O7-C8-C10-C11 68°; C8-C10-C11-C12 46° | 0.77 |
| 4 | C1-C2-C5-N6 -1°; C5-N6-O7-C8 169°; N6-O7-C8-O9 0°; O7-C8-C10-C11 83°; C8-C10-C11-C12 74° | 3.00 |